**Isomers, computed (isolated molecules, 298.15 K)**

**C10H10O2S (±0.2 kcal/mol)**

isomer: relative enthalpy (kcal/mol)
- C=C/C=C(\C(=O)CO)c1cccs1: 2.0
- C=C/C=C(/C(=O)CO)c1cccs1: 0.0

**C6H11FO3S (±0.2 kcal/mol)**

- CC(=O)O[C@H](CCF)[S@@](C)=O: 0.4
- CC(=O)O[C@H](CCF)[S@](C)=O: 0.0

**C13H14OS (±0.7 kcal/mol)**

- C#CCCC(=O)SCc1ccc(C)cc1: 18.4
- COc1ccc([C@@H]2C=C[C@@H](S)C=C2)cc1: 14.2
- c1ccc(CCSCc2ccco2)cc1: 0.0

**C12H18O (±0.2 kcal/mol)**

- C=C[C@H](C#CC)OC/C=C\C(C)C: 0.3
- C=C[C@H](C#CC)OC/C=C/C(C)C: 0.0

**C8H8F2S (±0.5 kcal/mol)**

- CSc1ccc(C(F)F)cc1: 0.4
- CSc1ccccc1C(F)F: 0.0

**C3H9ClO3SSi (±0.4 kcal/mol)**

- CS(=O)(=O)[SiH2]OCCCl: 2.5
- CS(=O)(=O)CO[SiH2]CCl: 0.0